Calculated reaction thermochemistry (gas phase, 298.15 K, ±3 kJ/mol)

{"reaction": "CCc1cccnc1CN + ClCl (chlorine) -> CCc1cccnc1C(N)Cl + Cl (hydrogen chloride)", "type": "chlorination of a saturated carbon", "heat_of_reaction_kj_per_mol": -149.9, "delta_g_kj_per_mol": -144.7}
{"reaction": "CCc1cccnc1CN + O[N+](=O)[O-] (nitric acid) -> CCc1c([N+](=O)[O-])ccnc1CN + O (water)", "type": "nitration of the aromatic ring with nitric acid", "heat_of_reaction_kj_per_mol": -110.8, "delta_g_kj_per_mol": -101.9}
{"reaction": "CCc1cccnc1CN + O[N+](=O)[O-] (nitric acid) -> CCc1ccc([N+](=O)[O-])nc1CN + O (water)", "type": "nitration of the aromatic ring with nitric acid", "heat_of_reaction_kj_per_mol": -125.6, "delta_g_kj_per_mol": -120.0}
{"reaction": "CCc1cccnc1CN + C (methane) -> CC (ethane) + Cc1cccnc1CN", "type": "exchange of groups with methane", "heat_of_reaction_kj_per_mol": 8.0, "delta_g_kj_per_mol": 3.7}
{"reaction": "CCc1cccnc1CO + ClCl (chlorine) -> CC(Cl)c1cccnc1CO + Cl (hydrogen chloride)", "type": "chlorination of a saturated carbon", "heat_of_reaction_kj_per_mol": -121.5, "delta_g_kj_per_mol": -117.9}
{"reaction": "CCc1cccnc1CO + O[N+](=O)[O-] (nitric acid) -> CCc1ccc([N+](=O)[O-])nc1CO + O (water)", "type": "nitration of the aromatic ring with nitric acid", "heat_of_reaction_kj_per_mol": -120.6, "delta_g_kj_per_mol": -115.5}
{"reaction": "CCc1cccnc1CO + ClCl (chlorine) -> CCc1ccc(Cl)nc1CO + Cl (hydrogen chloride)", "type": "chlorination of the aromatic ring", "heat_of_reaction_kj_per_mol": -127.1, "delta_g_kj_per_mol": -125.7}
{"reaction": "CCc1cccnc1CO + ClCl (chlorine) -> OCc1ncccc1CCCl + Cl (hydrogen chloride)", "type": "chlorination of a saturated carbon", "heat_of_reaction_kj_per_mol": -118.0, "delta_g_kj_per_mol": -114.7}
{"reaction": "CCc1cccnc1Cl + C (methane) -> CC (ethane) + Cc1cccnc1Cl", "type": "exchange of groups with methane", "heat_of_reaction_kj_per_mol": 9.7, "delta_g_kj_per_mol": 5.5}
{"reaction": "CCc1cccnc1Cl + ClCl (chlorine) -> CCc1ccc(Cl)nc1Cl + Cl (hydrogen chloride)", "type": "chlorination of the aromatic ring", "heat_of_reaction_kj_per_mol": -125.3, "delta_g_kj_per_mol": -123.4}
{"reaction": "CCc1cccnc1Cl + ClCl (chlorine) -> CCc1cc(Cl)cnc1Cl + Cl (hydrogen chloride)", "type": "chlorination of the aromatic ring", "heat_of_reaction_kj_per_mol": -117.3, "delta_g_kj_per_mol": -115.6}
{"reaction": "CCc1cccnc1Cl + ClCl (chlorine) -> CC(Cl)c1cccnc1Cl + Cl (hydrogen chloride)", "type": "chlorination of a saturated carbon", "heat_of_reaction_kj_per_mol": -121.4, "delta_g_kj_per_mol": -118.5}
{"reaction": "CCc1cccnc1N + O[N+](=O)[O-] (nitric acid) -> CCc1c([N+](=O)[O-])ccnc1N + O (water)", "type": "nitration of the aromatic ring with nitric acid", "heat_of_reaction_kj_per_mol": -114.3, "delta_g_kj_per_mol": -108.1}
{"reaction": "CCc1cccnc1N + ClCl (chlorine) -> Nc1ncccc1CCCl + Cl (hydrogen chloride)", "type": "chlorination of a saturated carbon", "heat_of_reaction_kj_per_mol": -121.4, "delta_g_kj_per_mol": -120.5}
{"reaction": "CCc1cccnc1N + ClCl (chlorine) -> CC(Cl)c1cccnc1N + Cl (hydrogen chloride)", "type": "chlorination of a saturated carbon", "heat_of_reaction_kj_per_mol": -130.9, "delta_g_kj_per_mol": -127.1}
{"reaction": "CCc1cccnc1N + C (methane) -> CC (ethane) + Cc1cccnc1N", "type": "exchange of groups with methane", "heat_of_reaction_kj_per_mol": 7.9, "delta_g_kj_per_mol": 3.5}
{"reaction": "CCc1cccnc1N(C)C + O[N+](=O)[O-] (nitric acid) -> CCc1ccc([N+](=O)[O-])nc1N(C)C + O (water)", "type": "nitration of the aromatic ring with nitric acid", "heat_of_reaction_kj_per_mol": -128.4, "delta_g_kj_per_mol": -123.1}
{"reaction": "CCc1cccnc1N(C)C + ClCl (chlorine) -> CCc1c(Cl)ccnc1N(C)C + Cl (hydrogen chloride)", "type": "chlorination of the aromatic ring", "heat_of_reaction_kj_per_mol": -124.3, "delta_g_kj_per_mol": -121.8}
{"reaction": "CCc1cccnc1N(C)C + ClCl (chlorine) -> CCc1ccc(Cl)nc1N(C)C + Cl (hydrogen chloride)", "type": "chlorination of the aromatic ring", "heat_of_reaction_kj_per_mol": -131.5, "delta_g_kj_per_mol": -129.5}
{"reaction": "CCc1cccnc1N(C)C + C (methane) -> CC (ethane) + Cc1cccnc1N(C)C", "type": "exchange of groups with methane", "heat_of_reaction_kj_per_mol": 6.7, "delta_g_kj_per_mol": 3.4}
{"reaction": "CCc1cccnc1NC(C)=O + O[N+](=O)[O-] (nitric acid) -> CCc1cc([N+](=O)[O-])cnc1NC(C)=O + O (water)", "type": "nitration of the aromatic ring with nitric acid", "heat_of_reaction_kj_per_mol": -123.6, "delta_g_kj_per_mol": -116.8}
{"reaction": "CCc1cccnc1NC(C)=O + ClCl (chlorine) -> CC(=O)Nc1ncccc1C(C)Cl + Cl (hydrogen chloride)", "type": "chlorination of a saturated carbon", "heat_of_reaction_kj_per_mol": -130.1, "delta_g_kj_per_mol": -128.1}
{"reaction": "CCc1cccnc1NC(C)=O + O (water) -> CC(=O)O (acetic acid) + CCc1cccnc1N", "type": "hydrolysis of the C(=O)-N bond", "heat_of_reaction_kj_per_mol": -8.5, "delta_g_kj_per_mol": -15.7}
{"reaction": "CCc1cccnc1NC(C)=O + ClCl (chlorine) -> CC(=O)Nc1ncccc1CCCl + Cl (hydrogen chloride)", "type": "chlorination of a saturated carbon", "heat_of_reaction_kj_per_mol": -123.3, "delta_g_kj_per_mol": -122.0}